**Electron affinities of radicals (computed, isolated molecules, 298.15 K, machine-learned potential, ±0.5 kcal/mol)**

radical              anion                 electron affinity (kcal/mol)
CC(C)CP([O])(=O)O    CC(C)CP(=O)([O-])O    96.5
CC(=O)CCP([O])(=O)O  CC(=O)CCP(=O)([O-])O  98.4
C=CCP([O])(=O)O      C=CCP(=O)([O-])O      99.1
CC#CCP([O])(=O)O     CC#CCP(=O)([O-])O     100.1
CC(=O)OCP([O])(=O)O  CC(=O)OCP(=O)([O-])O  102.3
CC(=O)NCP([O])(=O)O  CC(=O)NCP(=O)([O-])O  103.3